**Reaction thermochemistry, calculated (gas phase, 298.15 K, machine-learned potential, ±0.03 eV)**

reaction: ΔH (eV)
- CC(=O)Nc1cc([N+](=O)[O-])ccn1 + O = CC(=O)O + Nc1cc([N+](=O)[O-])ccn1: 0.012
- CC(=O)Nc1cc([N+](=O)[O-])ccn1 + C = CC + O=CNc1cc([N+](=O)[O-])ccn1: 0.402
- CC(=O)Nc1cc([N+](=O)[O-])ccn1 + O[N+](=O)[O-] = CC(=O)Nc1nccc([N+](=O)[O-])c1[N+](=O)[O-] + O: -0.573
- CC(=O)Nc1cc([N+](=O)[O-])ccn1 + ClCl = CC(=O)Nc1cc([N+](=O)[O-])c(Cl)cn1 + Cl: -0.953
- CC(=O)Nc1cc([N+](=O)[O-])ccn1 + O[N+](=O)[O-] = CC(=O)Nc1cc([N+](=O)[O-])cc([N+](=O)[O-])n1 + O: -1.131
- CC(=O)Nc1cc([N+](=O)[O-])ccn1 + ClCl = O=C(CCl)Nc1cc([N+](=O)[O-])ccn1 + Cl: -1.123
- CC(=O)Nc1cc([N+](=O)[O-])ccn1 + 3 [H][H] = CC(=O)Nc1cc(N)ccn1 + 2 O: -5.015
- CC(=O)Nc1cc([N+](=O)[O-])ccn1 + ClCl = CC(=O)Nc1nccc([N+](=O)[O-])c1Cl + Cl: -0.800
- CC(=O)Nc1ccnc(Br)c1 + ClCl = CC(=O)Nc1cc(Cl)nc(Br)c1 + Cl: -1.285
- CC(=O)Nc1ccnc(Br)c1 + ClCl = CC(=O)Nc1cc(Br)ncc1Cl + Cl: -1.252
- CC(=O)Nc1ccnc(Br)c1 + ClCl = O=C(CCl)Nc1ccnc(Br)c1 + Cl: -1.142
- CC(=O)Nc1ccnc(Br)c1 + Cl = CC(=O)Nc1ccnc(Cl)c1 + Br: 0.026
- CC(=O)Nc1ccnc(Br)c1 + C = CC + O=CNc1ccnc(Br)c1: 0.398
- CC(=O)Nc1ccnc(Br)c1 + O[N+](=O)[O-] = CC(=O)Nc1ccnc(Br)c1[N+](=O)[O-] + O: -0.972
- CC(=O)Nc1ccnc(Br)c1 + O = CC(=O)O + Nc1ccnc(Br)c1: -0.016
- CC(=O)Nc1ccnc(Br)c1 + O[N+](=O)[O-] = CC(=O)Nc1cc(Br)ncc1[N+](=O)[O-] + O: -1.219
- CC(=O)Nc1ccnc(C(C)=O)c1 + O[N+](=O)[O-] = CC(=O)Nc1cc(C(C)=O)nc([N+](=O)[O-])c1 + O: -1.199
- CC(=O)Nc1ccnc(C(C)=O)c1 + CN = CN=C(C)c1cc(NC(C)=O)ccn1 + O: -0.050
- CC(=O)Nc1ccnc(C(C)=O)c1 + NO = CC(=O)Nc1ccnc(C(C)=NO)c1 + O: -0.459
- CC(=O)Nc1ccnc(C(C)=O)c1 + C = CC + CC(=O)c1cc(NC=O)ccn1: 0.395
- CC(=O)Nc1ccnc(C(C)=O)c1 + ClCl = CC(=O)Nc1ccnc(C(=O)CCl)c1 + Cl: -1.061
- CC(=O)Nc1ccnc(C(C)=O)c1 + CO = COC(C)(O)c1cc(NC(C)=O)ccn1: -0.391
- CC(=O)Nc1ccnc(C(C)=O)c1 + O = CC(=O)O + CC(=O)c1cc(N)ccn1: 0.008
- CC(=O)Nc1ccnc(C(C)=O)c1 + C#N = CC(=O)Nc1ccnc(C(C)(O)C#N)c1: -0.435
- CC(=O)Nc1ccnc(C(F)(F)F)c1 + ClCl = O=C(CCl)Nc1ccnc(C(F)(F)F)c1 + Cl: -1.139
- CC(=O)Nc1ccnc(C(F)(F)F)c1 + O[N+](=O)[O-] = CC(=O)Nc1ccnc(C(F)(F)F)c1[N+](=O)[O-] + O: -0.885
- CC(=O)Nc1ccnc(C(F)(F)F)c1 + O = CC(=O)O + Nc1ccnc(C(F)(F)F)c1: -0.017
- CC(=O)Nc1ccnc(C(F)(F)F)c1 + ClCl = CC(=O)Nc1cc(C(F)(F)F)ncc1Cl + Cl: -1.212
- CC(=O)Nc1ccnc(C(F)(F)F)c1 + C = CC + O=CNc1ccnc(C(F)(F)F)c1: 0.400
- CC(=O)Nc1ccnc(C(F)(F)F)c1 + ClCl = CC(=O)Nc1cc(Cl)nc(C(F)(F)F)c1 + Cl: -1.290
- CC(=O)Nc1ccnc(C(F)(F)F)c1 + O[N+](=O)[O-] = CC(=O)Nc1cc([N+](=O)[O-])nc(C(F)(F)F)c1 + O: -1.134
- CC(=O)Nc1ccnc(C(N)=O)c1 + ClCl = NC(=O)c1cc(NC(=O)CCl)ccn1 + Cl: -1.136
- CC(=O)Nc1ccnc(C(N)=O)c1 + O = CC(=O)Nc1ccnc(C(=O)O)c1 + N: 0.151
- CC(=O)Nc1ccnc(C(N)=O)c1 + O[N+](=O)[O-] = CC(=O)Nc1cc(C(N)=O)nc([N+](=O)[O-])c1 + O: -1.205
- CC(=O)Nc1ccnc(C(N)=O)c1 + C = CC + NC(=O)c1cc(NC=O)ccn1: 0.396
- CC(=O)Nc1ccnc(C(N)=O)c1 + O = CC(=O)O + NC(=O)c1cc(N)ccn1: 0.010
- CC(=O)Nc1ccnc(C(N)=O)c1 + ClCl = CC(=O)Nc1cc(C(N)=O)ncc1Cl + Cl: -1.186
- CC(=O)Nc1ccnc(C(N)=O)c1 + ClCl = CC(=O)Nc1ccnc(C(N)=O)c1Cl + Cl: -1.025